Calculated conformers (isolated molecules, atoms numbered as in the SMILES, hydrogens last, ±0.4 kJ/mol):

**NCC(=O)OCC1CC1**

conformer: shape | energy above the lowest (kJ/mol)
- 1: H10-N1-C2-C3 61°; N1-C2-C3-O4 6°; C2-C3-O5-C6 -178°; C3-O5-C6-C7 78°; O5-C6-C7-C8 77° | 0.00
- 2: H10-N1-C2-C3 -58°; N1-C2-C3-O4 0°; C2-C3-O5-C6 179°; C3-O5-C6-C7 -179°; O5-C6-C7-C8 -84° | 0.80
- 3: H10-N1-C2-C3 -58°; N1-C2-C3-O4 -1°; C2-C3-O5-C6 179°; C3-O5-C6-C7 180°; O5-C6-C7-C8 35° | 4.48
- 4: H10-N1-C2-C3 -155°; N1-C2-C3-O4 20°; C2-C3-O5-C6 -178°; C3-O5-C6-C7 -95°; O5-C6-C7-C8 84° | 4.63
- 5: H10-N1-C2-C3 -154°; N1-C2-C3-O4 21°; C2-C3-O5-C6 -177°; C3-O5-C6-C7 78°; O5-C6-C7-C8 146° | 4.86

**O=C(S)/C=C/[C@@H](O)Cc1ccccc1**

- 1: O1-C2-S3-H15 0°; O1-C2-C4-C5 4°; C4-C5-C6-O7 1°; C5-C6-O7-H19 75°; C5-C6-C8-C9 -68° | 0.00
- 2: O1-C2-S3-H15 -1°; O1-C2-C4-C5 178°; C4-C5-C6-O7 -3°; C5-C6-O7-H19 176°; C5-C6-C8-C9 178° | 1.64
- 3: O1-C2-S3-H15 0°; O1-C2-C4-C5 0°; C4-C5-C6-O7 131°; C5-C6-O7-H19 -56°; C5-C6-C8-C9 67° | 5.28
- 4: O1-C2-S3-H15 0°; O1-C2-C4-C5 1°; C4-C5-C6-O7 -3°; C5-C6-O7-H19 180°; C5-C6-C8-C9 64° | 5.63
- 5: O1-C2-S3-H15 0°; O1-C2-C4-C5 -3°; C4-C5-C6-O7 -14°; C5-C6-O7-H19 -61°; C5-C6-C8-C9 -59° | 5.63

**O=C(S)/C=C\[C@@H](O)Cc1ccccc1**

- 1: O1-C2-S3-H15 0°; O1-C2-C4-C5 9°; C4-C5-C6-O7 157°; C5-C6-O7-H19 177°; C5-C6-C8-C9 179° | 0.00
- 2: O1-C2-S3-H15 -179°; O1-C2-C4-C5 11°; C4-C5-C6-O7 156°; C5-C6-O7-H19 176°; C5-C6-C8-C9 180° | 5.80
- 3: O1-C2-S3-H15 0°; O1-C2-C4-C5 -15°; C4-C5-C6-O7 71°; C5-C6-O7-H19 -71°; C5-C6-C8-C9 -54°; hydrogen bond O7-H···O1 2.00 Å | 5.92
- 4: O1-C2-S3-H15 1°; O1-C2-C4-C5 12°; C4-C5-C6-O7 149°; C5-C6-O7-H19 74°; C5-C6-C8-C9 -62° | 6.19
- 5: O1-C2-S3-H15 177°; O1-C2-C4-C5 -23°; C4-C5-C6-O7 75°; C5-C6-O7-H19 -70°; C5-C6-C8-C9 60°; hydrogen bond O7-H···O1 2.03 Å | 9.05

**CS(=O)(=O)c1ncccc1S**

- 1: C1-S2-C5-N6 -15°; C9-C10-S11-H18 162° | 0.00
- 2: C1-S2-C5-N6 -104°; C9-C10-S11-H18 -158° | 9.41
- 3: C1-S2-C5-N6 -94°; C9-C10-S11-H18 16° | 15.00

**NC(=O)c1ccncc1O**

- 1: H11-N1-C2-O3 170°; N1-C2-C4-C5 -5°; C8-C9-O10-H16 -178°; hydrogen bond O10-H···O3 1.70 Å | 0.00
- 2: H11-N1-C2-O3 -180°; N1-C2-C4-C5 180°; C8-C9-O10-H16 0° | 20.90
- 3: H11-N1-C2-O3 10°; N1-C2-C4-C5 151°; C8-C9-O10-H16 173° | 27.46

**CP(C)C(=O)C(=O)c1ccncc1**

- 1: C1-P2-C4-O5 32°; P2-C4-C6-O7 -27°; C4-C6-C8-C9 -11° | 0.00
- 2: C1-P2-C4-O5 14°; P2-C4-C6-O7 14°; C4-C6-C8-C9 23° | 3.20
- 3: C1-P2-C4-O5 -121°; P2-C4-C6-O7 -44°; C4-C6-C8-C9 -13° | 4.06